Computed proton affinities (isolated molecules, 298.15 K, from a machine-learned potential, ±2 kJ/mol)

**COc1noc(S)n1**

ion formed         atom  proton affinity (kJ/mol)
COc1noc(S)[nH+]1   N     858.7
COc1nc(S)o[nH+]1   N     855.9
C[OH+]c1noc(S)n1   O     711.4
COc1noc([SH2+])n1  S     685.8

**C=CC(N=C=O)B(O)O**

ion formed             atom  proton affinity (kJ/mol)
C=CC([NH+]=C=O)B(O)O   N     819.1
C=CC(N=C=O)B(O)[OH2+]  O     764.8
C=CC(N=C=[OH+])B(O)O   O     754.4